# Calculated reaction thermochemistry (gas phase, 298.15 K, machine-learned potential, ±3 kJ/mol)

{"reaction": "CC(=O)Nc1cccc(S(=O)(=O)NCF)c1 + methane, C -> ethane, CC + O=CNc1cccc(S(=O)(=O)NCF)c1", "delta_h_kj_per_mol": 37}
{"reaction": "CC(=O)Nc1cccc(S(=O)(=O)NCF)c1 + chlorine, ClCl -> CC(=O)Nc1cc(Cl)cc(S(=O)(=O)NCF)c1 + hydrogen chloride, Cl", "delta_h_kj_per_mol": -118}
{"reaction": "CSc1cccc(C(=O)CCl)c1 + methane, C -> CSc1cccc(C)c1 + O=CCCl", "delta_h_kj_per_mol": 46}
{"reaction": "CSc1cccc(C(=O)CCl)c1 + chlorine, ClCl -> CSc1cccc(C(=O)C(Cl)Cl)c1 + hydrogen chloride, Cl", "delta_h_kj_per_mol": -104}
{"reaction": "OCCc1nnno1 -> C=Cc1nnno1 + water, O", "delta_h_kj_per_mol": 43}
{"reaction": "OCCc1nnno1 + chlorine, ClCl -> OCC(Cl)c1nnno1 + hydrogen chloride, Cl", "delta_h_kj_per_mol": -97}